Conformers, calculated (isolated molecules, atoms numbered as in the SMILES, hydrogens last, ±0.004 eV)

CCc1ccc(-c2ccc(C#N)cc2)s1:

conformer	shape	relative energy (eV)
1	C1-C2-C3-C4 -116°; C5-C6-C7-C8 -160°	0.000
2	C1-C2-C3-C4 96°; C5-C6-C7-C8 -161°	0.004
3	C1-C2-C3-C4 4°; C5-C6-C7-C8 -156°	0.011

O=C(NC1CC1)c1nc2c(o1)CCCC2:

conformer	shape	relative energy (eV)
1	O1-C2-N3-C4 5°; C2-N3-C4-C5 -143°; O1-C2-C7-N8 -177°	0.000
2	O1-C2-N3-C4 0°; C2-N3-C4-C5 -37°; O1-C2-C7-N8 179°	0.084
3	O1-C2-N3-C4 -5°; C2-N3-C4-C5 146°; O1-C2-C7-N8 -1°	0.151
4	O1-C2-N3-C4 177°; C2-N3-C4-C5 -71°; O1-C2-C7-N8 157°	0.199
5	O1-C2-N3-C4 -1°; C2-N3-C4-C5 37°; O1-C2-C7-N8 0°	0.240

C=CCBc1ccc(C)cc1:

conformer	shape	relative energy (eV)
1	C1-C2-C3-B4 -104°; C2-C3-B4-C5 114°; C3-B4-C5-C6 -178°	0.000
2	C1-C2-C3-B4 106°; C2-C3-B4-C5 -114°; C3-B4-C5-C6 179°	0.000
3	C1-C2-C3-B4 105°; C2-C3-B4-C5 -113°; C3-B4-C5-C6 175°	0.001
4	C1-C2-C3-B4 -93°; C2-C3-B4-C5 -84°; C3-B4-C5-C6 174°	0.005
5	C1-C2-C3-B4 96°; C2-C3-B4-C5 85°; C3-B4-C5-C6 4°	0.005

C=CO[C@H](/C=C/C(F)F)c1ccc(Cl)cc1:

conformer	shape	relative energy (eV)
1	C1-C2-O3-C4 -4°; C2-O3-C4-C5 -165°; O3-C4-C5-C6 126°; C5-C6-C7-F8 122°; O3-C4-C10-C11 29°	0.000
2	C1-C2-O3-C4 -3°; C2-O3-C4-C5 -161°; O3-C4-C5-C6 -129°; C5-C6-C7-F8 127°; O3-C4-C10-C11 -149°	0.008
3	C1-C2-O3-C4 7°; C2-O3-C4-C5 -82°; O3-C4-C5-C6 -7°; C5-C6-C7-F8 -123°; O3-C4-C10-C11 -118°	0.022
4	C1-C2-O3-C4 -4°; C2-O3-C4-C5 -165°; O3-C4-C5-C6 126°; C5-C6-C7-F8 8°; O3-C4-C10-C11 -150°	0.035
5	C1-C2-O3-C4 0°; C2-O3-C4-C5 -78°; O3-C4-C5-C6 130°; C5-C6-C7-F8 -127°; O3-C4-C10-C11 -7°	0.060

c1ncc2c(n1)CC[C@H]1SCC[C@H]1C2:

conformer	shape	relative energy (eV)
1	differs in other angles	0.000
2	differs in other angles	0.065
3	differs in other angles	0.098

CC(=O)NN1CCCC1:

conformer	shape	relative energy (eV)
1	C1-C2-N4-N5 2°; C2-N4-N5-C6 119°	0.000
2	C1-C2-N4-N5 177°; C2-N4-N5-C6 63°	0.027
3	C1-C2-N4-N5 1°; C2-N4-N5-C6 -125°	0.087
4	C1-C2-N4-N5 -174°; C2-N4-N5-C6 84°	0.114
5	C1-C2-N4-N5 4°; C2-N4-N5-C6 -69°	0.203